# Enthalpies of homolysis, calculated (isolated molecules, 298.15 K, ±2 kJ/mol)

## CS(=O)(=O)C1CC(N)CO1

bond	radicals formed	enthalpy of homolysis (kJ/mol)
C-H	[CH2]S(=O)(=O)C1CC(N)CO1 + hydrogen atom, [H]	438.4
N-H	CS(=O)(=O)C1CC([NH])CO1 + hydrogen atom, [H]	422.2
C-H	CS(=O)(=O)C1[CH]C(N)CO1 + hydrogen atom, [H]	411.4
C-H	CS(=O)(=O)C1CC(N)[CH]O1 + hydrogen atom, [H]	399.5
C-H	CS(=O)(=O)[C]1CC(N)CO1 + hydrogen atom, [H]	391.2
C-H	CS(=O)(=O)C1C[C](N)CO1 + hydrogen atom, [H]	389.8
C-N	CS(=O)(=O)C1C[CH]CO1 + amino radical, [NH2]	358.0
C-S	methyl radical, [CH3] + NC1COC([S](=O)=O)C1	294.7
C-S	C[S](=O)=O + NC1C[CH]OC1	285.2

## CS(=O)(=O)C1CC([N+](=O)[O-])CO1

bond	radicals formed	enthalpy of homolysis (kJ/mol)
C-H	[CH2]S(=O)(=O)C1CC([N+](=O)[O-])CO1 + hydrogen atom, [H]	438.7
C-H	CS(=O)(=O)C1[CH]C([N+](=O)[O-])CO1 + hydrogen atom, [H]	417.2
C-H	CS(=O)(=O)[C]1CC([N+](=O)[O-])CO1 + hydrogen atom, [H]	404.6
C-H	CS(=O)(=O)C1C[C]([N+](=O)[O-])CO1 + hydrogen atom, [H]	403.7
C-H	CS(=O)(=O)C1CC([N+](=O)[O-])[CH]O1 + hydrogen atom, [H]	400.7
C-S	methyl radical, [CH3] + O=[N+]([O-])C1COC([S](=O)=O)C1	302.2
C-S	C[S](=O)=O + O=[N+]([O-])C1C[CH]OC1	287.2
C-N	CS(=O)(=O)C1C[CH]CO1 + O=[N+][O-]	250.1

## CS(=O)(=O)C1CC(c2ccccc2)CO1

bond	radicals formed	enthalpy of homolysis (kJ/mol)
C-H	CS(=O)(=O)C1CC(c2cc[c]cc2)CO1 + hydrogen atom, [H]	472.7
C-H	CS(=O)(=O)C1CC(c2c[c]ccc2)CO1 + hydrogen atom, [H]	471.5
C-H	CS(=O)(=O)C1CC(c2[c]cccc2)CO1 + hydrogen atom, [H]	471.3
C-H	[CH2]S(=O)(=O)C1CC(c2ccccc2)CO1 + hydrogen atom, [H]	437.9
C-C	CS(=O)(=O)C1C[CH]CO1 + phenyl radical, [c]1ccccc1	427.5
C-H	CS(=O)(=O)C1[CH]C(c2ccccc2)CO1 + hydrogen atom, [H]	409.1
C-H	CS(=O)(=O)C1CC(c2ccccc2)[CH]O1 + hydrogen atom, [H]	402.9
C-H	CS(=O)(=O)[C]1CC(c2ccccc2)CO1 + hydrogen atom, [H]	402.2
C-H	CS(=O)(=O)C1C[C](c2ccccc2)CO1 + hydrogen atom, [H]	363.2
C-S	methyl radical, [CH3] + O=[S](=O)C1CC(c2ccccc2)CO1	297.7
C-S	C[S](=O)=O + [CH]1CC(c2ccccc2)CO1	290.2

## CS(=O)(=O)C1CCOC1

bond	radicals formed	enthalpy of homolysis (kJ/mol)
C-H	[CH2]S(=O)(=O)C1CCOC1 + hydrogen atom, [H]	434.9
C-H	CS(=O)(=O)[C]1CCOC1 + hydrogen atom, [H]	412.0
C-H	CS(=O)(=O)C1[CH]COC1 + hydrogen atom, [H]	406.3
C-H	CS(=O)(=O)C1C[CH]OC1 + hydrogen atom, [H]	394.4
C-H	CS(=O)(=O)C1[CH]OCC1 + hydrogen atom, [H]	389.6
C-S	methyl radical, [CH3] + O=[S](=O)C1CCOC1	301.7
C-S	C[S](=O)=O + [CH]1CCOC1	295.6

## CS(=O)(=O)C1COC(Br)C1

bond	radicals formed	enthalpy of homolysis (kJ/mol)
C-H	[CH2]S(=O)(=O)C1COC(Br)C1 + hydrogen atom, [H]	437.2
C-H	CS(=O)(=O)[C]1COC(Br)C1 + hydrogen atom, [H]	409.8
C-H	CS(=O)(=O)C1CO[C](Br)C1 + hydrogen atom, [H]	406.3
C-H	CS(=O)(=O)C1[CH]C(Br)OC1 + hydrogen atom, [H]	405.3
C-H	CS(=O)(=O)C1[CH]OC(Br)C1 + hydrogen atom, [H]	402.5
C-S	methyl radical, [CH3] + O=[S](=O)C1COC(Br)C1	304.2
C-S	C[S](=O)=O + BrC1C[CH]CO1	290.4
C-Br	CS(=O)(=O)C1C[CH]OC1 + bromine atom, [Br]	286.7

## CS(=O)(=O)C1COC(C(=O)N=[N+]=[N-])C1

bond	radicals formed	enthalpy of homolysis (kJ/mol)
C-H	[CH2]S(=O)(=O)C1COC(C(=O)N=[N+]=[N-])C1 + hydrogen atom, [H]	435.7
C-H	CS(=O)(=O)[C]1COC(C(=O)N=[N+]=[N-])C1 + hydrogen atom, [H]	409.8
C-H	CS(=O)(=O)C1[CH]C(C(=O)N=[N+]=[N-])OC1 + hydrogen atom, [H]	406.4
C-H	CS(=O)(=O)C1[CH]OC(C(=O)N=[N+]=[N-])C1 + hydrogen atom, [H]	395.1
C-H	CS(=O)(=O)C1CO[C](C(=O)N=[N+]=[N-])C1 + hydrogen atom, [H]	348.2
C-C	CS(=O)(=O)C1C[CH]OC1 + [N-]=[N+]=N[C]=O	345.6
C-N	CS(=O)(=O)C1COC([C]=O)C1 + [N]=[N+]=[N-]	326.2
C-S	methyl radical, [CH3] + [N-]=[N+]=NC(=O)C1CC([S](=O)=O)CO1	302.2
C-S	C[S](=O)=O + [N-]=[N+]=NC(=O)C1C[CH]CO1	291.1

## CS(=O)(=O)C1COC(C(N)=O)C1

bond	radicals formed	enthalpy of homolysis (kJ/mol)
N-H	CS(=O)(=O)C1COC(C([NH])=O)C1 + hydrogen atom, [H]	479.6
C-H	[CH2]S(=O)(=O)C1COC(C(N)=O)C1 + hydrogen atom, [H]	435.2
C-N	CS(=O)(=O)C1COC([C]=O)C1 + amino radical, [NH2]	426.5
C-H	CS(=O)(=O)[C]1COC(C(N)=O)C1 + hydrogen atom, [H]	409.1
C-H	CS(=O)(=O)C1[CH]C(C(N)=O)OC1 + hydrogen atom, [H]	405.4
C-H	CS(=O)(=O)C1[CH]OC(C(N)=O)C1 + hydrogen atom, [H]	388.9
C-H	CS(=O)(=O)C1CO[C](C(N)=O)C1 + hydrogen atom, [H]	364.2
C-C	CS(=O)(=O)C1C[CH]OC1 + N[C]=O	349.8
C-S	methyl radical, [CH3] + NC(=O)C1CC([S](=O)=O)CO1	300.9
C-S	C[S](=O)=O + NC(=O)C1C[CH]CO1	291.6

## CS(=O)(=O)C1COC(C=O)C1

bond	radicals formed	enthalpy of homolysis (kJ/mol)
C-H	[CH2]S(=O)(=O)C1COC(C=O)C1 + hydrogen atom, [H]	435.7
C-H	CS(=O)(=O)[C]1COC(C=O)C1 + hydrogen atom, [H]	410.5
C-H	CS(=O)(=O)C1[CH]C(C=O)OC1 + hydrogen atom, [H]	407.6
C-H	CS(=O)(=O)C1[CH]OC(C=O)C1 + hydrogen atom, [H]	390.8
C-H	CS(=O)(=O)C1COC([C]=O)C1 + hydrogen atom, [H]	375.5
C-H	CS(=O)(=O)C1CO[C](C=O)C1 + hydrogen atom, [H]	332.7
C-C	CS(=O)(=O)C1C[CH]OC1 + formyl radical, [CH]=O	322.2
C-S	methyl radical, [CH3] + O=CC1CC([S](=O)=O)CO1	304.2
C-S	C[S](=O)=O + O=CC1C[CH]CO1	292.0